Reaction enthalpies from bond strengths, calculated (gas phase, 298.15 K, bond dissociation enthalpies in kcal/mol, from a machine-learned potential, ±0.5 kcal/mol)

NC(=O)CNCC(F)(F)F + [H][H] → NCC(N)=O + CC(F)(F)F; broken N-C in NC(=O)CNCC(F)(F)F 84.0, H-H in [H][H] 104.1; formed N-H in NCC(N)=O 99.6, C-H in CC(F)(F)F 106.1; ΔH 188.1 - 205.7 = -17.6 kcal/mol